Computed conformers (gas phase, atoms numbered as in the SMILES, hydrogens last, machine-learned potential, ±0.1 kcal/mol):

**CC(=O)CCSSCc1ccc([N+](=O)[O-])cc1**

| conformer | shape | energy above the lowest (kcal/mol) |
| --- | --- | --- |
| 1 | C1-C2-C4-C5 156°; C2-C4-C5-S6 -87°; C4-C5-S6-S7 44°; C5-S6-S7-C8 80°; S6-S7-C8-C9 -177° | 0.00 |
| 2 | C1-C2-C4-C5 -175°; C2-C4-C5-S6 -172°; C4-C5-S6-S7 56°; C5-S6-S7-C8 85°; S6-S7-C8-C9 -61° | 1.25 |
| 3 | C1-C2-C4-C5 49°; C2-C4-C5-S6 57°; C4-C5-S6-S7 63°; C5-S6-S7-C8 -98°; S6-S7-C8-C9 -59° | 1.32 |
| 4 | C1-C2-C4-C5 -51°; C2-C4-C5-S6 -57°; C4-C5-S6-S7 -63°; C5-S6-S7-C8 99°; S6-S7-C8-C9 61° | 1.32 |

**CC(=O)CSSCC(N)=O**

| conformer | shape | energy above the lowest (kcal/mol) |
| --- | --- | --- |
| 1 | C1-C2-C4-S5 -81°; C2-C4-S5-S6 -56°; C4-S5-S6-C7 -88°; S5-S6-C7-C8 82°; S6-C7-C8-N9 13°; hydrogen bond N9-H···O3 2.09 Å | 0.00 |
| 2 | C1-C2-C4-S5 175°; C2-C4-S5-S6 -80°; C4-S5-S6-C7 88°; S5-S6-C7-C8 61°; S6-C7-C8-N9 -98°; hydrogen bond N9-H···O3 2.10 Å | 1.38 |
| 3 | C1-C2-C4-S5 71°; C2-C4-S5-S6 67°; C4-S5-S6-C7 -87°; S5-S6-C7-C8 -51°; S6-C7-C8-N9 -51° | 1.57 |
| 4 | C1-C2-C4-S5 -82°; C2-C4-S5-S6 -79°; C4-S5-S6-C7 89°; S5-S6-C7-C8 -147°; S6-C7-C8-N9 84°; hydrogen bond N9-H···O3 2.02 Å | 1.71 |
| 5 | C1-C2-C4-S5 -68°; C2-C4-S5-S6 -79°; C4-S5-S6-C7 99°; S5-S6-C7-C8 -69°; S6-C7-C8-N9 -70° | 2.00 |

**CC(=O)CSSCCCO**

| conformer | shape | energy above the lowest (kcal/mol) |
| --- | --- | --- |
| 1 | C1-C2-C4-S5 -62°; C2-C4-S5-S6 -44°; C4-S5-S6-C7 -72°; S5-S6-C7-C8 123°; S6-C7-C8-C9 -132°; hydrogen bond O10-H···O3 1.97 Å | 0.00 |
| 2 | C1-C2-C4-S5 -76°; C2-C4-S5-S6 -73°; C4-S5-S6-C7 87°; S5-S6-C7-C8 50°; S6-C7-C8-C9 49° | 0.76 |
| 3 | C1-C2-C4-S5 -49°; C2-C4-S5-S6 -53°; C4-S5-S6-C7 -80°; S5-S6-C7-C8 -70°; S6-C7-C8-C9 172° | 1.53 |
| 4 | C1-C2-C4-S5 -112°; C2-C4-S5-S6 63°; C4-S5-S6-C7 -88°; S5-S6-C7-C8 -55°; S6-C7-C8-C9 -65° | 1.98 |
| 5 | C1-C2-C4-S5 -66°; C2-C4-S5-S6 91°; C4-S5-S6-C7 95°; S5-S6-C7-C8 -65°; S6-C7-C8-C9 -178° | 2.14 |

**CC(=O)CSSCCF**

| conformer | shape | energy above the lowest (kcal/mol) |
| --- | --- | --- |
| 1 | C1-C2-C4-S5 52°; C2-C4-S5-S6 54°; C4-S5-S6-C7 81°; S5-S6-C7-C8 74°; S6-C7-C8-F9 -177° | 0.00 |
| 2 | C1-C2-C4-S5 -64°; C2-C4-S5-S6 -42°; C4-S5-S6-C7 -84°; S5-S6-C7-C8 73°; S6-C7-C8-F9 -81° | 0.11 |
| 3 | C1-C2-C4-S5 79°; C2-C4-S5-S6 80°; C4-S5-S6-C7 -87°; S5-S6-C7-C8 -62°; S6-C7-C8-F9 -64° | 0.14 |
| 4 | C1-C2-C4-S5 -175°; C2-C4-S5-S6 76°; C4-S5-S6-C7 -91°; S5-S6-C7-C8 -56°; S6-C7-C8-F9 -64° | 0.31 |
| 5 | C1-C2-C4-S5 -129°; C2-C4-S5-S6 75°; C4-S5-S6-C7 -107°; S5-S6-C7-C8 61°; S6-C7-C8-F9 58° | 0.89 |

**CC(=O)CSSCCl**

| conformer | shape | energy above the lowest (kcal/mol) |
| --- | --- | --- |
| 1 | C1-C2-C4-S5 -75°; C2-C4-S5-S6 -75°; C4-S5-S6-C7 85°; S5-S6-C7-Cl8 61° | 0.00 |
| 2 | C1-C2-C4-S5 46°; C2-C4-S5-S6 54°; C4-S5-S6-C7 89°; S5-S6-C7-Cl8 -75° | 0.37 |
| 3 | C1-C2-C4-S5 -70°; C2-C4-S5-S6 88°; C4-S5-S6-C7 90°; S5-S6-C7-Cl8 -75° | 0.67 |
| 4 | C1-C2-C4-S5 166°; C2-C4-S5-S6 -86°; C4-S5-S6-C7 78°; S5-S6-C7-Cl8 -99° | 0.85 |
| 5 | C1-C2-C4-S5 107°; C2-C4-S5-S6 -64°; C4-S5-S6-C7 -88°; S5-S6-C7-Cl8 77° | 0.96 |

**CC(=O)CSSCc1ccc(C#N)cc1**

| conformer | shape | energy above the lowest (kcal/mol) |
| --- | --- | --- |
| 1 | C1-C2-C4-S5 -55°; C2-C4-S5-S6 -47°; C4-S5-S6-C7 -88°; S5-S6-C7-C8 57°; S6-C7-C8-C9 -107° | 0.00 |
| 2 | C1-C2-C4-S5 82°; C2-C4-S5-S6 84°; C4-S5-S6-C7 -83°; S5-S6-C7-C8 -44°; S6-C7-C8-C9 -61° | 0.18 |
| 3 | C1-C2-C4-S5 -174°; C2-C4-S5-S6 75°; C4-S5-S6-C7 -94°; S5-S6-C7-C8 -60°; S6-C7-C8-C9 -79° | 0.77 |
| 4 | C1-C2-C4-S5 -177°; C2-C4-S5-S6 148°; C4-S5-S6-C7 -91°; S5-S6-C7-C8 60°; S6-C7-C8-C9 -96° | 1.07 |
| 5 | C1-C2-C4-S5 -120°; C2-C4-S5-S6 60°; C4-S5-S6-C7 -91°; S5-S6-C7-C8 -56°; S6-C7-C8-C9 -78° | 1.40 |